# Geometry of C=CC/C=C/CC(=O)N=[N+]=[N-], C7H9N3O (computed, isolated molecules, Å, at the energy minimum)

Rotational constants (GHz): 3.543, 0.344, 0.334

20
C=CC/C=C/CC(=O)N=[N+]=[N-] C7H9N3O
C -0.72 -1.54 1.39
N 0.57 4.45 -3.72
H -0.55 -4.76 0.05
H -1.24 -2.50 -0.53
H -0.04 -4.19 1.73
C 0.22 -0.50 0.85
H 1.24 -0.82 0.66
C -0.46 -3.96 0.76
H -1.16 1.07 0.73
H 1.78 1.35 -0.20
C 0.28 2.47 -1.20
N 1.29 3.28 -1.80
H 0.99 2.57 0.77
C -0.83 -2.71 0.45
O -0.84 2.39 -1.63
N 0.87 3.88 -2.81
C 0.80 1.78 0.03
H -0.35 -1.90 2.35
H -1.70 -1.09 1.55
C -0.14 0.75 0.57